**Deprotonation enthalpies, calculated (gas phase, 298.15 K, ±0.5 kcal/mol)**

**COC1COC(CN)C1**

ion formed	atom	deprotonation enthalpy (kcal/mol)
COC1COC(C[NH-])C1	N	391.4

**COC1COC(CO)C1**

ion formed	atom	deprotonation enthalpy (kcal/mol)
COC1COC(C[O-])C1	O	371.2